Reaction enthalpies from bond strengths, computed (gas phase, 298.15 K, bond dissociation enthalpies in kJ/mol, from a machine-learned potential, ±2 kJ/mol)

CN(C)c1ccc(N(C)C)cc1 + chloromethane (CCl) -> trimethylamine (CN(C)C) + CN(C)c1ccc(Cl)cc1: ΔH 1.6 kJ/mol
  broken: N-C in CN(C)c1ccc(N(C)C)cc1 391.9, C-Cl in chloromethane (CCl) 349.7
  formed: N-C in trimethylamine (CN(C)C) 329.9, C-Cl in CN(C)c1ccc(Cl)cc1 410.1